Calculated enthalpies of isomers of C10H19ClN6O (isolated molecules, 298.15 K, from a machine-learned potential, ±3 kJ/mol)

isomer: ΔH relative to the lowest isomer listed (kJ/mol)
CC(C)(C)[C@@]1(Cc2nn[nH]n2)[C@H](NN)CO[C@H]1Cl: 0
CNCC(C)(C)c1nc(NN)nc(Cl)c1N(C)O: 9